## Calculated electron affinities of radicals (gas phase, 298.15 K, ±2 kJ/mol)

{"radical": "COC[CH]C(=O)N=[N+]=[N-]", "anion": "COC[CH-]C(=O)N=[N+]=[N-]", "electron_affinity_kj_per_mol": 242.9}
{"radical": "N#C[CH]C(=O)CC(=O)O", "anion": "N#C[CH-]C(=O)CC(=O)O", "electron_affinity_kj_per_mol": 360.0}
{"radical": "N#CCC(=O)[CH]C(=O)O", "anion": "N#CCC(=O)[CH-]C(=O)O", "electron_affinity_kj_per_mol": 366.4}
{"radical": "N#CCC(=O)CC([O])=O", "anion": "N#CCC(=O)CC(=O)[O-]", "electron_affinity_kj_per_mol": 418.3}